## Computed heats of reaction (gas phase, 298.15 K, ±2 kJ/mol)

reaction: type; reaction enthalpy (kJ/mol); Gibbs energy of reaction (kJ/mol)
C#CC1COC(S)C1 + methane, C -> acetylene, C#C + CC1COC(S)C1: exchange of groups with methane; 25; 25
C#CC1COC(S)C1 + chlorine, ClCl -> C#CC1COC(S)(Cl)C1 + hydrogen chloride, Cl: chlorination of a saturated carbon; -126; -125
C#CC1COC(S)C1 + hydrogen, [H][H] -> C=CC1COC(S)C1: hydrogenation of the C#C bond to C=C; -172; -135
C#CC1COC(S)C1 + chlorine, ClCl -> C#CC1CC(S)OC1Cl + hydrogen chloride, Cl: chlorination of a saturated carbon; -137; -134